## Bond lengths and angles, calculated (isolated molecules, atoms numbered as in the SMILES, hydrogens last)

### C/C(C=O)=C\S(C)(=O)=O

bond	length (Å)
C1-C2	1.491
C2-C3	1.490
C3=O4	1.207
C2=C5	1.340
C5-S6	1.766
S6-C7	1.765
S6=O8	1.432
S6=O9	1.431

angle	value (degrees)
C1-C2-C3	116.5
C1-C2-C5	128.3
C3-C2-C5	115.2
C2-C3-O4	123.0
C2-C5-S6	126.2
C5-S6-C7	103.4
C5-S6-O8	109.5
C5-S6-O9	106.1
C7-S6-O8	107.8
C7-S6-O9	108.2
O8-S6-O9	120.5

### C/C(C=O)=C\[N+](=O)[O-]

bond	length (Å)
C1-C2	1.492
C2-C3	1.493
C3=O4	1.206
C2=C5	1.338
C5-N6	1.450
N6=O7	1.225
N6-O8	1.223

angle	value (degrees)
C1-C2-C3	118.0
C1-C2-C5	128.9
C3-C2-C5	113.2
C2-C3-O4	123.3
C2-C5-N6	124.8
C5-N6-O7	115.6
C5-N6-O8	119.1
O7-N6-O8	125.3

### C/C(C=O)=C/c1ccco1

bond	length (Å)
C1-C2	1.498
C2-C3	1.476
C3=O4	1.216
C2=C5	1.352
C5-C6	1.441
C6:C7	1.367
C7:C8	1.426
C8:C9	1.355
C9:O10	1.359
O10:C6	1.364

angle	value (degrees)
C1-C2-C3	115.5
C1-C2-C5	121.1
C3-C2-C5	123.4
C2-C3-O4	121.6
C2-C5-C6	131.8
C5-C6-C7	128.6
C5-C6-O10	121.9
C7-C6-O10	109.5
C6-C7-C8	106.8
C7-C8-C9	105.8
C8-C9-O10	110.8
C9-O10-C6	107.1

### C/C(C=O)=C\c1ccco1

bond	length (Å)
C1-C2	1.494
C2-C3	1.471
C3=O4	1.212
C2=C5	1.350
C5-C6	1.435
C6:C7	1.370
C7:C8	1.424
C8:C9	1.357
C9:O10	1.353
O10:C6	1.370

angle	value (degrees)
C1-C2-C3	118.4
C1-C2-C5	125.7
C3-C2-C5	115.9
C2-C3-O4	124.4
C2-C5-C6	127.0
C5-C6-C7	135.7
C5-C6-O10	115.0
C7-C6-O10	109.3
C6-C7-C8	106.6
C7-C8-C9	106.1
C8-C9-O10	110.8
C9-O10-C6	107.2

### C/C(Cl)=C/C(C)(C)C

bond	length (Å)
C1-C2	1.494
C2-Cl3	1.745
C2=C4	1.334
C4-C5	1.515
C5-C6	1.530
C5-C7	1.531
C5-C8	1.531

angle	value (degrees)
C1-C2-Cl3	112.4
C1-C2-C4	124.9
Cl3-C2-C4	122.6
C2-C4-C5	130.7
C4-C5-C6	107.7
C4-C5-C7	111.1
C4-C5-C8	111.1
C6-C5-C7	108.4
C6-C5-C8	108.4
C7-C5-C8	110.1